**Geometry and vibrations, calculated (isolated molecules, Å, at the energy minimum)**

NS(=O)(=O)[C@@H]1SC[C@H]2CC[C@H]21, C6H11NO2S2

22
NS(=O)(=O)[C@@H]1SC[C@H]2CC[C@H]21
S 1.2200 0.7454 -1.7824
H -0.8486 1.6265 -0.2949
H -0.9880 -2.6087 0.3401
H 1.6440 0.9340 0.5171
O 0.2634 0.0169 -2.5517
S 1.0610 -1.3849 0.3094
H 2.7465 -0.8672 -1.9930
H 0.0954 0.7905 2.4377
O 1.3385 2.1642 -1.8899
H -1.2970 1.8300 2.0949
C -1.4533 -0.4796 0.2514
C 0.9013 0.3751 -0.0526
C -0.7939 0.9064 1.8202
C -1.7062 -0.3409 1.7718
N 2.6871 0.1306 -2.1406
H -0.7061 -1.8557 -1.2507
C -0.5273 0.7745 0.3013
H 3.4473 0.6525 -1.7305
H -2.7443 -0.1556 2.0366
H -2.3378 -0.3624 -0.3712
C -0.6635 -1.7063 -0.1759
H -1.3384 -1.1852 2.3528

Harmonic vibrations (cm^-1): 63, 72, 136, 153, 195, 263, 278, 301, 347, 365, 455, 503, 521, 551, 594, 634, 696, 739, 748, 790, 818, 836, 870, 884, 924, 965, 982, 1032, 1064, 1076, 1084, 1121, 1160, 1176, 1193, 1220, 1234, 1240, 1265, 1274, 1286, 1297, 1339, 1343, 1410, 1473, 1478, 1496, 1591, 3066, 3071, 3076, 3088, 3094, 3104, 3120, 3137, 3144, 3531, 3652
Zero-point energy: 4.812 eV
Entropy at 298.15 K (vibrations below 60 cm^-1 counted as 60): 424.9 J/(mol K)
Rotational constants (GHz): 1.599, 0.699, 0.618

CC/C(=C/c1ncccc1C)C[Si](C)(C)c1cnnnc1CC, C18H26N4Si

49
CC/C(=C/c1ncccc1C)C[Si](C)(C)c1cnnnc1CC
C 0.1254 -1.0591 -4.0417
N -1.0713 -1.2312 -1.9739
H 0.9835 3.1011 2.2374
C -0.8934 -1.4304 0.9933
C 0.0288 -1.8332 0.0971
H -2.8915 2.8824 -1.1741
H -2.9166 2.2198 2.2222
N 2.3491 1.7201 -1.8388
C 2.5773 -2.0215 -1.3236
C -2.0892 -0.5874 0.6708
H 0.1075 -0.8381 -5.0985
C 1.2004 1.3230 0.1331
N 1.2202 1.9525 -2.4853
H -2.5920 -0.9677 -0.2164
H -2.7919 -0.6123 1.5093
C -1.8863 2.2558 1.8625
C 1.7764 2.3586 2.3242
H 2.8025 -1.2972 -0.5401
H 1.9517 2.1679 3.3818
H 2.6840 2.7765 1.8926
H 0.5756 -3.4837 2.3902
N 2.3510 1.4296 -0.5532
C 0.0642 1.8275 -1.8284
Si -1.7455 1.2345 0.3013
H -2.9887 1.2418 -1.8384
H 0.8700 -2.3952 0.4762
H 2.2370 -1.4443 -3.9399
C -0.7694 -1.7841 2.4548
H -1.6379 3.3012 1.6730
C 1.3984 1.0686 1.5975
C 1.2989 -1.6731 -2.0317
H 0.4669 -2.6977 3.9607
H 1.3839 -1.9398 2.6608
C -0.0427 1.4813 -0.4849
C -3.0227 1.8296 -0.9203
H -0.8719 -0.8585 3.0332
H -0.8109 2.0096 -2.4384
H 0.4984 0.6349 2.0286
C 1.3043 -1.4013 -3.3933
H 2.2012 0.3391 1.7065
H 2.5262 -3.0093 -0.8640
H 3.4077 -2.0186 -2.0264
H -1.6509 -2.3764 2.7206
H -1.9771 -0.7255 -3.7456
C 0.0673 -1.5716 -1.3473
H -4.0197 1.7132 -0.4913
C 0.4879 -2.5183 2.8870
H -1.2431 1.8983 2.6661
C -1.0329 -0.9914 -3.2850

Harmonic vibrations (cm^-1): 23, 39, 58, 65, 69, 78, 99, 111, 116, 133, 146, 151, 167, 171, 174, 183, 203, 204, 211, 221, 234, 242, 268, 282, 306, 310, 332, 352, 375, 421, 436, 446, 461, 465, 528, 543, 551, 577, 610, 645, 656, 689, 698, 709, 728, 761, 769, 786, 796, 798, 806, 817, 822, 834, 860, 864, 876, 885, 896, 954, 956, 978, 990, 995, 1009, 1019, 1049, 1067, 1081, 1087, 1090, 1098, 1099, 1126, 1128, 1171, 1186, 1196, 1236, 1253, 1267, 1272, 1281, 1286, 1294, 1300, 1308, 1315, 1350, 1358, 1402, 1403, 1417, 1420, 1423, 1445, 1460, 1461, 1462, 1468, 1475, 1479, 1485, 1490, 1494, 1504, 1506, 1509, 1513, 1516, 1539, 1574, 1608, 1634, 1687, 3000, 3025, 3026, 3027, 3031, 3034, 3040, 3041, 3066, 3100, 3105, 3108, 3113, 3114, 3115, 3116, 3119, 3120, 3123, 3128, 3135, 3156, 3182, 3184, 3201, 3211
Zero-point energy: 11.149 eV
Entropy at 298.15 K (vibrations below 60 cm^-1 counted as 60): 692.6 J/(mol K)
Rotational constants (GHz): 0.303, 0.242, 0.230

C#CC[C@@H]1O[C@H]1NC(C)=O, C7H9NO2

19
C#CC[C@@H]1O[C@H]1NC(C)=O
C 0.7588 3.0012 -0.9443
H -1.1974 2.8822 -1.6942
C 1.8905 3.4095 -1.0044
H -0.7683 0.5235 1.1696
H 1.4024 -3.3754 1.5951
C -0.1593 -1.9701 1.3139
O -1.8342 0.3137 -0.6634
H 0.1193 -1.6066 -0.6910
N -0.1295 -1.1865 0.1862
H -0.1107 0.5656 -1.8799
C -0.5992 0.9626 -0.9945
H -0.2185 -4.0554 1.6842
C 0.4116 -3.3546 1.1450
O -0.5738 -1.5595 2.3776
C -0.5996 2.4657 -0.8823
H -1.0781 2.7528 0.0538
H 2.8831 3.7831 -1.0511
H 0.4923 -3.6582 0.1035
C -0.6894 0.1061 0.1762

Harmonic vibrations (cm^-1): 10, 31, 53, 79, 135, 144, 268, 328, 330, 347, 426, 461, 505, 549, 622, 626, 650, 663, 811, 878, 947, 964, 987, 1009, 1059, 1087, 1124, 1144, 1194, 1240, 1263, 1283, 1332, 1367, 1407, 1476, 1482, 1488, 1502, 1577, 1771, 2180, 3054, 3059, 3099, 3120, 3138, 3161, 3202, 3462, 3652
Zero-point energy: 4.076 eV
Entropy at 298.15 K (vibrations below 60 cm^-1 counted as 60): 438.8 J/(mol K)
Rotational constants (GHz): 2.712, 0.600, 0.551

C#CCc1cc(-c2ccncc2)on1, C11H8N2O

22
C#CCc1cc(-c2ccncc2)on1
O -1.3732 1.2031 -0.2474
H -0.1165 -3.9550 -3.7901
H 1.9559 -0.5961 1.1883
C -0.2978 -2.9140 -3.6902
C -0.7529 0.1379 -2.0121
C -0.0526 1.3872 3.7177
C 1.3549 -0.0253 1.8816
H -1.4583 1.8256 2.1509
H 2.6629 -0.3727 3.5447
C 1.7519 0.1017 3.2044
N -1.6687 0.9698 -1.5858
H -0.5936 1.9443 4.4712
C -0.7625 -0.3002 -3.4444
N 1.0718 0.7930 4.1236
C -0.2814 0.4914 0.0917
H 0.0054 0.2490 -3.9917
H 0.9940 -0.8862 -1.0483
C 0.1783 0.5992 1.4710
C -0.5162 -1.7343 -3.5865
C -0.5403 1.3245 2.4186
C 0.1626 -0.2085 -0.9856
H -1.7237 -0.0341 -3.8815

Harmonic vibrations (cm^-1): 22, 41, 68, 99, 132, 217, 284, 316, 328, 338, 380, 461, 471, 519, 637, 650, 663, 675, 684, 694, 749, 764, 814, 842, 885, 940, 951, 966, 976, 984, 1007, 1007, 1028, 1076, 1091, 1108, 1206, 1230, 1242, 1254, 1310, 1333, 1366, 1441, 1465, 1474, 1505, 1542, 1601, 1632, 1668, 2184, 3053, 3108, 3178, 3181, 3204, 3218, 3278, 3464
Zero-point energy: 4.464 eV
Entropy at 298.15 K (vibrations below 60 cm^-1 counted as 60): 450.9 J/(mol K)
Rotational constants (GHz): 1.908, 0.336, 0.294

C(#Cc1ccccc1Nc1ncns1)c1ncc2cnncc2n1, C16H9N7S

33
C(#Cc1ccccc1Nc1ncns1)c1ncc2cnncc2n1
H 3.0297 -0.9020 -5.6418
C -0.8023 -0.0977 0.9909
H 1.8836 3.3245 1.5993
C 2.6972 -0.5275 -4.6855
H -3.0439 -4.7001 -1.6514
S 2.5270 0.8274 -2.7173
H -2.8070 -3.0221 0.1658
N -0.9922 1.1793 2.9742
H 0.1220 -2.7692 -3.8198
N 0.6390 1.7285 1.2858
C -1.2237 -1.9660 -0.8041
N 0.5433 -0.8427 -1.9573
N 0.3534 4.3270 5.2892
N -0.6746 3.5300 5.7150
H 0.5168 -0.2368 -1.1502
C -1.0637 -0.9931 0.2176
C 1.0727 2.7319 2.0076
H -1.9045 1.9429 5.3581
C -1.0900 2.5391 4.9689
C 1.4656 -0.5329 -2.9056
C 0.5136 3.0380 3.2679
C -0.5177 -2.8289 -2.9559
C -0.3869 0.9879 1.8182
C 0.9104 4.0892 4.1290
H -1.5686 -4.5530 -3.6359
C -2.1769 -2.9823 -0.7109
N 3.2685 0.5296 -4.1709
C -1.4746 -3.8295 -2.8386
C -0.5289 2.2218 3.7021
H 1.7175 4.7556 3.8497
C -2.3058 -3.9156 -1.7256
N 1.6836 -1.1683 -4.0304
C -0.3824 -1.8850 -1.9380

Harmonic vibrations (cm^-1): 8, 20, 30, 43, 50, 85, 93, 147, 164, 170, 202, 223, 277, 291, 300, 308, 349, 386, 404, 471, 486, 509, 516, 536, 544, 559, 571, 585, 588, 602, 624, 652, 656, 689, 746, 750, 761, 772, 805, 824, 832, 839, 858, 894, 900, 915, 920, 927, 960, 962, 971, 973, 986, 1006, 1060, 1120, 1165, 1172, 1180, 1207, 1232, 1265, 1287, 1302, 1308, 1310, 1317, 1338, 1343, 1371, 1409, 1446, 1469, 1470, 1495, 1508, 1569, 1578, 1591, 1622, 1635, 1647, 1656, 2272, 3165, 3172, 3192, 3195, 3202, 3217, 3226, 3249, 3557
Zero-point energy: 6.277 eV
Entropy at 298.15 K (vibrations below 60 cm^-1 counted as 60): 590.1 J/(mol K)
Rotational constants (GHz): 0.364, 0.108, 0.083

COC(=O)c1cc(NC(C)=O)ccn1, C9H10N2O3

24
COC(=O)c1cc(NC(C)=O)ccn1
O -1.9798 -0.0506 -3.4161
O 1.7945 1.4446 2.9884
H -1.1820 1.5887 -2.1634
H -2.9816 -2.7541 -2.8715
H 1.8171 0.5990 4.8838
C 2.4802 1.1280 4.2043
O 1.5115 -0.7592 2.6837
H 0.3271 -1.3240 0.6223
C -0.1472 2.2794 -0.4050
H -1.2911 -3.1879 -3.1485
H -0.2606 3.3244 -0.6620
H -2.2280 -2.3752 -4.4228
H -0.7709 -2.0115 -1.2800
C -2.0560 -2.4415 -3.3541
C 0.6409 0.7395 1.0520
H 3.3475 0.5068 3.9976
H 2.7792 2.0815 4.6226
C -0.6701 1.3126 -1.2584
C -1.6731 -1.0743 -2.8443
C 1.3565 0.3832 2.3201
N 0.4999 2.0284 0.7319
C 0.1648 -0.3101 0.2835
C -0.5081 -0.0251 -0.9040
N -0.9708 -1.1027 -1.6600

Harmonic vibrations (cm^-1): 28, 31, 46, 80, 105, 112, 161, 194, 207, 250, 254, 333, 358, 401, 435, 504, 537, 544, 578, 619, 681, 730, 732, 802, 834, 884, 896, 909, 980, 1003, 1009, 1016, 1045, 1059, 1117, 1154, 1185, 1221, 1253, 1264, 1294, 1339, 1351, 1404, 1433, 1477, 1483, 1497, 1497, 1506, 1514, 1553, 1633, 1647, 1770, 1776, 3054, 3066, 3129, 3148, 3173, 3180, 3184, 3197, 3263, 3632
Zero-point energy: 5.068 eV
Entropy at 298.15 K (vibrations below 60 cm^-1 counted as 60): 490.7 J/(mol K)
Rotational constants (GHz): 1.987, 0.306, 0.266